# Conformers, calculated (isolated molecules, atoms numbered as in the SMILES, hydrogens last, machine-learned potential, ±0.4 kJ/mol)

## CS[C@@H]1CCCCOC1

conformer: shape | relative energy (kJ/mol)
1: C1-S2-C3-C4 -159° | 0.00
2: C1-S2-C3-C4 -77° | 2.13

## CN(C)CC(=O)NCBr

1: C1-N2-C4-C5 -164°; N2-C4-C5-O6 -152°; C4-C5-N7-C8 -171°; C5-N7-C8-Br9 88° | 0.00
2: C1-N2-C4-C5 159°; N2-C4-C5-O6 160°; C4-C5-N7-C8 -170°; C5-N7-C8-Br9 91° | 3.02
3: C1-N2-C4-C5 174°; N2-C4-C5-O6 122°; C4-C5-N7-C8 -13°; C5-N7-C8-Br9 -78° | 17.22
4: C1-N2-C4-C5 175°; N2-C4-C5-O6 125°; C4-C5-N7-C8 10°; C5-N7-C8-Br9 98° | 23.87
5: C1-N2-C4-C5 66°; N2-C4-C5-O6 0°; C4-C5-N7-C8 14°; C5-N7-C8-Br9 77° | 27.55